**Geometry and vibrations (computed, isolated molecules, Å, at the energy minimum)**

CN[C@H]1C[C@H](CN2CCCCC2)CC[C@@H]1NC(=O)c1ccccc1, C20H31N3O

Vibrational wavenumbers, cm⁻¹: 17, 27, 30, 44, 48, 69, 84, 89, 112, 140, 143, 163, 193, 204, 243, 249, 269, 280, 292, 309, 327, 334, 384, 411, 414, 417, 426, 439, 462, 467, 481, 493, 524, 565, 594, 603, 626, 662, 692, 703, 722, 770, 806, 814, 819, 824, 837, 866, 873, 877, 884, 898, 928, 948, 950, 969, 982, 987, 997, 1009, 1012, 1017, 1024, 1033, 1047, 1065, 1073, 1088, 1092, 1099, 1114, 1121, 1143, 1145, 1153, 1162, 1174, 1177, 1180, 1181, 1189, 1192, 1199, 1216, 1238, 1249, 1279, 1286, 1295, 1303, 1309, 1326, 1327, 1334, 1337, 1346, 1350, 1356, 1362, 1381, 1385, 1387, 1389, 1391, 1394, 1402, 1411, 1422, 1438, 1459, 1479, 1481, 1481, 1488, 1490, 1491, 1494, 1497, 1500, 1503, 1510, 1514, 1516, 1530, 1539, 1629, 1652, 1727, 2890, 2893, 2901, 2976, 2999, 3008, 3019, 3021, 3022, 3035, 3037, 3038, 3040, 3065, 3068, 3071, 3079, 3080, 3085, 3090, 3092, 3098, 3117, 3121, 3180, 3186, 3196, 3205, 3212, 3500, 3570
Zero-point energy: 1293.5 kJ/mol
Entropy at 298.15 K (vibrations below 60 cm^-1 counted as 60): 659.6 J/(mol K)
Rotational constants (GHz): 0.436, 0.093, 0.087

55
CN[C@H]1C[C@H](CN2CCCCC2)CC[C@@H]1NC(=O)c1ccccc1 C20H31N3O
C -1.54 -1.16 3.59
N -1.39 -1.71 2.25
C -0.44 -0.99 1.41
C 1.01 -1.04 1.88
C 1.98 -0.29 0.96
C 1.80 1.22 1.12
N 2.58 2.02 0.19
C 2.18 3.42 0.27
C 2.91 4.26 -0.76
C 4.42 4.14 -0.58
C 4.82 2.67 -0.59
C 4.02 1.88 0.43
C 1.81 -0.76 -0.49
C 0.36 -0.68 -0.94
C -0.53 -1.51 -0.02
N -1.92 -1.48 -0.44
C -2.32 -2.20 -1.53
O -1.53 -2.74 -2.28
C -3.80 -2.26 -1.76
C -4.69 -1.34 -1.21
C -6.05 -1.45 -1.47
C -6.53 -2.47 -2.28
C -5.64 -3.39 -2.84
C -4.28 -3.28 -2.59
H -0.63 -1.16 4.19
H -1.89 -0.13 3.51
H -2.30 -1.73 4.13
H -1.10 -2.68 2.31
H -0.79 0.05 1.40
H 1.31 -2.09 1.93
H 1.09 -0.64 2.90
H 2.99 -0.55 1.29
H 2.03 1.49 2.17
H 0.76 1.49 0.96
H 1.11 3.47 0.11
H 2.39 3.82 1.28
H 2.63 3.91 -1.76
H 2.59 5.30 -0.67
H 4.95 4.69 -1.36
H 4.71 4.59 0.38
H 5.88 2.56 -0.38
H 4.63 2.25 -1.58
H 4.27 2.24 1.45
H 4.28 0.83 0.38
H 2.15 -1.79 -0.56
H 2.44 -0.15 -1.14
H 0.01 0.35 -0.93
H 0.26 -1.05 -1.96
H -0.17 -2.55 -0.04
H -2.58 -1.43 0.33
H -4.33 -0.53 -0.60
H -6.74 -0.73 -1.05
H -7.59 -2.56 -2.48
H -6.01 -4.18 -3.47
H -3.57 -3.96 -3.02

CN[C@H]1C[C@@H](CN2CCCCC2)CC[C@H]1NC(=O)c1ccccc1, C20H31N3O

Vibrational wavenumbers, cm⁻¹: 14, 16, 28, 43, 49, 58, 81, 92, 116, 145, 160, 168, 189, 207, 221, 243, 251, 266, 271, 305, 338, 348, 379, 391, 410, 415, 434, 447, 459, 464, 494, 531, 552, 582, 598, 618, 624, 639, 698, 709, 727, 768, 787, 793, 808, 812, 823, 850, 864, 875, 882, 902, 925, 938, 944, 955, 965, 981, 992, 1008, 1012, 1018, 1025, 1034, 1048, 1066, 1077, 1085, 1097, 1106, 1108, 1129, 1140, 1144, 1156, 1164, 1172, 1173, 1180, 1187, 1190, 1195, 1200, 1220, 1227, 1269, 1288, 1289, 1297, 1306, 1316, 1321, 1326, 1334, 1345, 1349, 1359, 1362, 1365, 1377, 1387, 1390, 1393, 1396, 1400, 1410, 1420, 1429, 1436, 1460, 1476, 1481, 1482, 1486, 1489, 1490, 1492, 1496, 1497, 1500, 1504, 1508, 1514, 1526, 1533, 1628, 1653, 1715, 2891, 2896, 2906, 2931, 2975, 3005, 3015, 3017, 3021, 3025, 3032, 3036, 3038, 3046, 3061, 3074, 3080, 3083, 3085, 3088, 3091, 3098, 3110, 3129, 3179, 3186, 3194, 3203, 3209, 3535, 3564
Zero-point energy: 1292.6 kJ/mol
Entropy at 298.15 K (vibrations below 60 cm^-1 counted as 60): 660.2 J/(mol K)
Rotational constants (GHz): 0.320, 0.124, 0.102

55
CN[C@H]1C[C@@H](CN2CCCCC2)CC[C@H]1NC(=O)c1ccccc1 C20H31N3O
C 4.27 0.60 2.43
N 3.06 -0.21 2.45
C 2.34 -0.24 1.19
C 1.24 -1.29 1.28
C 0.37 -1.35 0.03
C -0.72 -2.40 0.22
N -1.62 -2.53 -0.92
C -2.83 -3.25 -0.53
C -3.82 -3.32 -1.67
C -3.19 -3.98 -2.89
C -1.89 -3.27 -3.24
C -0.97 -3.20 -2.03
C -0.21 0.02 -0.27
C 0.90 1.06 -0.39
C 1.77 1.15 0.87
N 1.05 1.60 2.05
C 0.16 2.62 2.22
O -0.57 2.68 3.20
C 0.13 3.70 1.19
C 1.29 4.31 0.72
C 1.22 5.35 -0.19
C -0.02 5.79 -0.65
C -1.19 5.19 -0.18
C -1.11 4.16 0.75
H 4.92 0.39 1.57
H 4.84 0.41 3.34
H 4.01 1.65 2.42
H 3.29 -1.16 2.71
H 3.00 -0.49 0.35
H 0.62 -1.08 2.15
H 1.71 -2.27 1.46
H 1.01 -1.65 -0.81
H -1.33 -2.09 1.08
H -0.27 -3.37 0.48
H -3.27 -2.74 0.33
H -2.58 -4.28 -0.20
H -4.13 -2.30 -1.93
H -4.71 -3.86 -1.35
H -2.98 -5.03 -2.66
H -3.88 -3.97 -3.74
H -1.37 -3.79 -4.06
H -2.10 -2.25 -3.58
H -0.67 -4.23 -1.74
H -0.06 -2.66 -2.29
H -0.89 0.31 0.54
H -0.80 -0.01 -1.18
H 0.50 2.04 -0.64
H 1.57 0.78 -1.22
H 2.60 1.82 0.66
H 1.14 1.00 2.86
H 2.25 3.98 1.09
H 2.12 5.83 -0.54
H -0.08 6.59 -1.37
H -2.15 5.54 -0.53
H -2.01 3.71 1.15

CN[C@H]1C[C@@H](CN2CCCCC2)CC[C@@H]1NC(=O)c1ccccc1, C20H31N3O

Vibrational wavenumbers, cm⁻¹: 11, 20, 24, 32, 41, 60, 82, 101, 109, 138, 155, 168, 183, 192, 238, 247, 253, 266, 287, 320, 328, 378, 392, 401, 411, 412, 416, 442, 453, 470, 476, 493, 517, 536, 556, 581, 625, 660, 680, 703, 719, 733, 787, 809, 810, 822, 856, 863, 864, 874, 884, 895, 927, 941, 948, 948, 982, 995, 998, 1010, 1011, 1018, 1028, 1047, 1058, 1064, 1072, 1081, 1090, 1100, 1109, 1128, 1136, 1145, 1150, 1159, 1173, 1174, 1178, 1181, 1186, 1194, 1198, 1204, 1239, 1256, 1277, 1286, 1294, 1301, 1305, 1316, 1328, 1331, 1332, 1344, 1350, 1355, 1360, 1366, 1380, 1388, 1391, 1392, 1395, 1402, 1404, 1414, 1427, 1458, 1480, 1480, 1489, 1490, 1492, 1496, 1499, 1500, 1502, 1506, 1508, 1515, 1524, 1534, 1553, 1629, 1652, 1728, 2899, 2904, 2960, 2983, 2984, 2997, 3005, 3017, 3021, 3022, 3035, 3035, 3038, 3063, 3065, 3068, 3072, 3074, 3076, 3080, 3084, 3084, 3090, 3114, 3178, 3186, 3196, 3206, 3213, 3518, 3620
Zero-point energy: 1291.7 kJ/mol
Entropy at 298.15 K (vibrations below 60 cm^-1 counted as 60): 660.9 J/(mol K)
Rotational constants (GHz): 0.569, 0.088, 0.087

55
CN[C@H]1C[C@@H](CN2CCCCC2)CC[C@@H]1NC(=O)c1ccccc1 C20H31N3O
C -2.67 2.13 0.30
N -2.20 0.76 0.15
C -1.02 0.61 -0.67
C 0.20 1.42 -0.24
C 1.39 1.22 -1.18
C 2.59 2.06 -0.74
N 3.07 1.70 0.60
C 4.42 1.15 0.57
C 4.82 0.63 1.94
C 4.71 1.74 2.98
C 3.32 2.36 2.95
C 2.98 2.81 1.54
C 1.75 -0.26 -1.27
C 0.54 -1.09 -1.68
C -0.63 -0.88 -0.73
N -1.75 -1.72 -1.10
C -2.57 -2.25 -0.16
O -2.32 -2.21 1.04
C -3.80 -2.93 -0.68
C -3.88 -3.47 -1.97
C -5.05 -4.08 -2.39
C -6.14 -4.17 -1.54
C -6.06 -3.64 -0.25
C -4.89 -3.03 0.18
H -1.98 2.80 0.82
H -3.61 2.13 0.84
H -2.86 2.55 -0.69
H -2.07 0.32 1.05
H -1.29 0.92 -1.69
H 0.49 1.12 0.77
H -0.06 2.48 -0.21
H 1.10 1.58 -2.18
H 3.40 1.95 -1.47
H 2.31 3.12 -0.75
H 4.44 0.34 -0.16
H 5.15 1.91 0.24
H 4.15 -0.19 2.21
H 5.83 0.23 1.90
H 5.46 2.51 2.76
H 4.94 1.35 3.98
H 2.59 1.61 3.26
H 3.26 3.20 3.63
H 3.65 3.64 1.24
H 1.96 3.20 1.51
H 2.56 -0.40 -1.99
H 2.10 -0.59 -0.30
H 0.23 -0.82 -2.70
H 0.79 -2.15 -1.70
H -0.34 -1.19 0.27
H -2.16 -1.56 -2.01
H -3.02 -3.43 -2.63
H -5.10 -4.51 -3.39
H -7.05 -4.64 -1.87
H -6.91 -3.71 0.41
H -4.80 -2.63 1.18

CN[C@H]1C[C@H](CO)[C@]2(O)NCCCC[C@H]2C1, C12H24N2O2

Vibrational wavenumbers, cm⁻¹: 51, 81, 96, 107, 123, 161, 181, 212, 225, 234, 248, 278, 298, 310, 329, 339, 351, 379, 422, 435, 477, 508, 516, 525, 563, 610, 678, 687, 714, 771, 802, 831, 856, 877, 894, 913, 927, 964, 975, 1000, 1013, 1014, 1032, 1058, 1077, 1096, 1099, 1110, 1123, 1135, 1136, 1156, 1162, 1171, 1182, 1191, 1221, 1237, 1252, 1259, 1263, 1281, 1291, 1304, 1314, 1323, 1335, 1349, 1372, 1375, 1389, 1392, 1396, 1400, 1409, 1415, 1428, 1461, 1475, 1488, 1493, 1496, 1501, 1507, 1508, 1514, 1520, 1520, 1525, 1529, 2933, 2969, 3002, 3009, 3019, 3026, 3028, 3035, 3036, 3040, 3044, 3054, 3063, 3073, 3079, 3083, 3088, 3088, 3094, 3129, 3495, 3515, 3656, 3830
Zero-point energy: 960.8 kJ/mol
Entropy at 298.15 K (vibrations below 60 cm^-1 counted as 60): 518.0 J/(mol K)
Rotational constants (GHz): 0.818, 0.385, 0.315

40
CN[C@H]1C[C@H](CO)[C@]2(O)NCCCC[C@H]2C1 C12H24N2O2
C 2.93 1.38 -3.17
N 1.72 1.77 -2.46
C 1.19 0.73 -1.59
C 2.07 0.56 -0.36
C 1.47 -0.43 0.64
C 1.52 -1.86 0.07
O 1.31 -2.86 1.04
C 0.05 0.01 1.07
O 0.15 1.26 1.78
N -0.43 -0.96 2.03
C -1.78 -0.82 2.58
C -2.83 -1.34 1.61
C -3.31 -0.31 0.59
C -2.26 0.73 0.20
C -0.88 0.17 -0.15
C -0.22 1.11 -1.18
H 3.77 1.31 -2.48
H 2.84 0.41 -3.68
H 3.18 2.14 -3.91
H 1.01 2.01 -3.14
H 1.15 -0.24 -2.12
H 2.20 1.55 0.10
H 3.06 0.22 -0.64
H 2.08 -0.43 1.55
H 0.82 -1.97 -0.76
H 2.52 -2.02 -0.33
H 0.50 -2.60 1.49
H 0.50 1.93 1.19
H 0.23 -0.92 2.81
H -1.80 -1.43 3.48
H -2.00 0.21 2.88
H -2.41 -2.21 1.11
H -3.70 -1.70 2.18
H -4.18 0.22 0.98
H -3.65 -0.83 -0.31
H -2.64 1.29 -0.66
H -2.14 1.46 1.00
H -0.99 -0.81 -0.61
H -0.20 2.13 -0.78
H -0.86 1.15 -2.06

CN[C@H]1C[C@H](CO)[C@@]2(O)NCCCC[C@H]2C1, C12H24N2O2

Vibrational wavenumbers, cm⁻¹: 64, 79, 84, 112, 131, 169, 195, 219, 245, 251, 261, 266, 275, 311, 323, 344, 376, 390, 427, 437, 472, 533, 540, 548, 581, 598, 641, 706, 754, 772, 808, 822, 836, 858, 870, 888, 926, 945, 955, 970, 979, 993, 1016, 1040, 1069, 1083, 1106, 1116, 1123, 1129, 1144, 1149, 1156, 1174, 1182, 1206, 1217, 1226, 1243, 1254, 1264, 1288, 1306, 1309, 1323, 1328, 1344, 1360, 1370, 1374, 1381, 1389, 1394, 1401, 1407, 1414, 1434, 1447, 1458, 1478, 1484, 1489, 1500, 1502, 1509, 1511, 1516, 1527, 1530, 1538, 2922, 2964, 3011, 3012, 3016, 3022, 3031, 3034, 3045, 3050, 3060, 3065, 3067, 3081, 3089, 3092, 3094, 3100, 3107, 3123, 3511, 3527, 3764, 3861
Zero-point energy: 961.8 kJ/mol
Entropy at 298.15 K (vibrations below 60 cm^-1 counted as 60): 514.3 J/(mol K)
Rotational constants (GHz): 0.631, 0.532, 0.351

40
CN[C@H]1C[C@H](CO)[C@@]2(O)NCCCC[C@H]2C1 C12H24N2O2
C 3.67 -0.33 -0.88
N 2.33 -0.18 -1.42
C 1.68 1.09 -1.06
C 0.38 1.21 -1.84
C -0.66 0.21 -1.34
C -1.90 0.19 -2.22
O -2.62 1.43 -2.06
C -0.97 0.47 0.15
O -1.35 1.83 0.36
N -2.00 -0.46 0.59
C -2.22 -0.50 2.03
C -1.22 -1.42 2.76
C -0.24 -2.10 1.81
C 0.78 -1.14 1.19
C 0.30 0.30 0.99
C 1.41 1.21 0.44
H 4.16 -1.16 -1.38
H 3.62 -0.57 0.18
H 4.29 0.57 -1.00
H 2.38 -0.21 -2.43
H 2.34 1.93 -1.33
H 0.58 1.02 -2.90
H -0.00 2.22 -1.75
H -0.24 -0.79 -1.40
H -1.60 0.07 -3.26
H -2.54 -0.65 -1.95
H -3.39 1.41 -2.63
H -2.00 2.05 -0.32
H -2.86 -0.19 0.13
H -3.23 -0.88 2.17
H -2.20 0.51 2.47
H -1.77 -2.19 3.31
H -0.66 -0.85 3.51
H 0.29 -2.89 2.35
H -0.81 -2.60 1.02
H 1.15 -1.54 0.25
H 1.64 -1.08 1.86
H 0.04 0.71 1.97
H 2.33 1.04 1.01
H 1.12 2.25 0.62

CN[C@H]1C[C@H](CO)[C@@]2(O)NCCCC[C@@H]2C1, C12H24N2O2

Vibrational wavenumbers, cm⁻¹: 53, 76, 81, 102, 147, 172, 186, 235, 244, 258, 278, 296, 304, 319, 331, 343, 358, 404, 408, 474, 480, 506, 520, 538, 571, 605, 696, 711, 727, 811, 818, 828, 857, 859, 877, 893, 935, 950, 968, 990, 1002, 1014, 1028, 1048, 1086, 1094, 1112, 1118, 1123, 1126, 1134, 1142, 1157, 1164, 1178, 1188, 1206, 1231, 1247, 1257, 1272, 1276, 1286, 1315, 1324, 1340, 1362, 1375, 1380, 1384, 1386, 1389, 1391, 1406, 1407, 1411, 1424, 1460, 1474, 1480, 1486, 1494, 1495, 1498, 1502, 1506, 1509, 1513, 1527, 1529, 2934, 2934, 2967, 3007, 3017, 3022, 3029, 3039, 3044, 3048, 3050, 3062, 3067, 3070, 3074, 3077, 3081, 3090, 3094, 3124, 3508, 3517, 3592, 3806
Zero-point energy: 961.3 kJ/mol
Entropy at 298.15 K (vibrations below 60 cm^-1 counted as 60): 512.6 J/(mol K)
Rotational constants (GHz): 0.609, 0.504, 0.350

40
CN[C@H]1C[C@H](CO)[C@@]2(O)NCCCC[C@@H]2C1 C12H24N2O2
C 3.48 -1.12 -1.13
N 2.49 -1.13 -0.07
C 1.29 -1.91 -0.40
C 0.48 -2.14 0.87
C -0.15 -0.86 1.43
C -0.93 -1.19 2.70
O -1.35 -0.06 3.43
C -1.00 -0.17 0.35
O -2.04 -1.03 -0.10
N -1.67 1.02 0.90
C -0.96 2.30 0.85
C -1.20 3.07 -0.44
C -0.57 2.49 -1.69
C -0.82 0.99 -1.92
C -0.12 0.13 -0.87
C 0.44 -1.18 -1.44
H 3.15 -0.48 -1.96
H 4.41 -0.69 -0.75
H 3.69 -2.11 -1.54
H 2.90 -1.53 0.76
H 1.57 -2.89 -0.81
H 1.12 -2.59 1.63
H -0.31 -2.85 0.65
H 0.65 -0.16 1.71
H -0.30 -1.79 3.36
H -1.79 -1.83 2.45
H -1.71 0.54 2.75
H -2.55 -1.29 0.68
H -2.53 1.11 0.37
H 0.11 2.11 1.01
H -1.29 2.90 1.70
H -0.85 4.10 -0.30
H -2.29 3.14 -0.57
H 0.51 2.64 -1.65
H -0.93 3.05 -2.56
H -1.89 0.77 -1.94
H -0.44 0.73 -2.90
H 0.75 0.68 -0.49
H -0.38 -1.83 -1.75
H 1.04 -0.96 -2.32